**Bonds broken and formed (computed, isolated molecules, 298.15 K, bond dissociation enthalpies in kJ/mol, ±2 kJ/mol)**

CNC(=O)CC(=O)OO + ammonia (N) → methylamine (CN) + NC(=O)CC(=O)OO
Broken: C-N in CNC(=O)CC(=O)OO 408.7, N-H in ammonia (N) 448.6
Formed: C-N in methylamine (CN) 352.4, N-H in NC(=O)CC(=O)OO 480.8
ΔH = 857.3 - 833.2 = 24.1 kJ/mol

CNC(=O)CC(C)=O + hydrogen chloride (Cl) → CNC(=O)CCl + acetaldehyde (CC=O)
Broken: C-C in CNC(=O)CC(C)=O 339.8, Cl-H in hydrogen chloride (Cl) 431.1
Formed: C-Cl in CNC(=O)CCl 336.9, C-H in acetaldehyde (CC=O) 372.9
ΔH = 770.9 - 709.8 = 61.1 kJ/mol

CNC(=O)CC(C)C + water (O) → CNC(=O)CC(C)O + methane (C)
Broken: C-C in CNC(=O)CC(C)C 373.3, O-H in water (O) 496.4
Formed: C-O in CNC(=O)CC(C)O 415.3, C-H in methane (C) 438.0
ΔH = 869.7 - 853.3 = 16.4 kJ/mol

CNC(=O)CC(F)F + hydrogen bromide (Br) → FC(F)CBr + CNC=O
Broken: C-C in CNC(=O)CC(F)F 374.5, Br-H in hydrogen bromide (Br) 364.7
Formed: C-Br in FC(F)CBr 293.3, C-H in CNC=O 394.3
ΔH = 739.2 - 687.6 = 51.6 kJ/mol

CNC(=O)CC1CC1 + hydrogen fluoride (F) → fluorocyclopropane (FC1CC1) + N-methylacetamide (CNC(C)=O)
Broken: C-C in CNC(=O)CC1CC1 399.5, F-H in hydrogen fluoride (F) 570.3
Formed: C-F in fluorocyclopropane (FC1CC1) 501.2, C-H in N-methylacetamide (CNC(C)=O) 412.0
ΔH = 969.8 - 913.2 = 56.6 kJ/mol

CNC(=O)CCCl + chlorine (ClCl) → hydrogen chloride (Cl) + CNC(=O)CC(Cl)Cl
Broken: H-C in CNC(=O)CCCl 410.0, Cl-Cl in chlorine (ClCl) 242.0
Formed: H-Cl in hydrogen chloride (Cl) 431.1, C-Cl in CNC(=O)CC(Cl)Cl 333.2
ΔH = 652.0 - 764.3 = -112.3 kJ/mol